# Computed vibrations (gas phase, harmonic)

## C=CC[C@@H](C=C)S/C=C\CC(=O)O, C10H14O2S

Frequencies (harmonic, cm-1): 15, 29, 43, 53, 65, 87, 95, 102, 149, 194, 226, 279, 303, 340, 403, 413, 461, 476, 516, 558, 634, 636, 654, 665, 702, 782, 817, 867, 913, 934, 938, 939, 953, 971, 983, 1014, 1017, 1057, 1066, 1115, 1157, 1160, 1209, 1226, 1243, 1260, 1296, 1312, 1320, 1334, 1350, 1367, 1421, 1453, 1459, 1461, 1489, 1662, 1686, 1695, 1822, 3030, 3032, 3057, 3072, 3081, 3141, 3142, 3149, 3155, 3170, 3196, 3238, 3238, 3773
Zero-point energy: 576 kJ/mol
Entropy at 298.15 K (vibrations below 60 cm^-1 counted as 60): 529.9 J/(mol K)
Rotational constants (GHz): 1.702, 0.239, 0.220

## C=C(/C=C/C(C)C)C(N)=O, C8H13NO

Frequencies (harmonic, cm-1): 37, 55, 87, 115, 165, 227, 232, 266, 283, 314, 323, 352, 407, 448, 479, 554, 593, 653, 715, 766, 806, 870, 875, 928, 932, 962, 974, 997, 1001, 1100, 1134, 1165, 1206, 1260, 1284, 1337, 1347, 1367, 1400, 1413, 1419, 1450, 1494, 1496, 1508, 1517, 1620, 1639, 1698, 1758, 3029, 3030, 3032, 3102, 3108, 3116, 3119, 3134, 3150, 3164, 3244, 3601, 3741
Zero-point energy: 518 kJ/mol
Entropy at 298.15 K (vibrations below 60 cm^-1 counted as 60): 443.4 J/(mol K)
Rotational constants (GHz): 2.407, 0.638, 0.589

## C=C(/C=C\C(C)C)C(N)=O, C8H13NO

Frequencies (harmonic, cm-1): 32, 58, 62, 138, 150, 226, 247, 283, 313, 326, 342, 365, 406, 463, 534, 551, 594, 659, 712, 788, 804, 826, 862, 934, 941, 968, 974, 977, 1012, 1100, 1137, 1155, 1197, 1218, 1269, 1336, 1355, 1363, 1401, 1416, 1426, 1454, 1493, 1497, 1510, 1516, 1620, 1669, 1692, 1762, 3028, 3030, 3063, 3101, 3107, 3114, 3116, 3121, 3146, 3156, 3257, 3599, 3736
Zero-point energy: 519 kJ/mol
Entropy at 298.15 K (vibrations below 60 cm^-1 counted as 60): 441.6 J/(mol K)
Rotational constants (GHz): 2.468, 0.694, 0.623